Calculated vibrations (isolated molecules, harmonic)

CS[C@@H](Cl)CCCc1ccccc1, C11H15ClS:

Harmonic vibrations (cm^-1): 22, 51, 61, 86, 92, 137, 178, 185, 216, 258, 293, 334, 352, 404, 412, 444, 490, 558, 628, 667, 710, 732, 752, 754, 773, 859, 873, 884, 906, 947, 983, 987, 988, 1005, 1018, 1044, 1052, 1060, 1106, 1116, 1169, 1176, 1200, 1227, 1233, 1246, 1274, 1321, 1336, 1355, 1359, 1382, 1387, 1395, 1475, 1482, 1488, 1490, 1492, 1495, 1533, 1630, 1653, 3029, 3040, 3042, 3045, 3073, 3084, 3094, 3130, 3136, 3150, 3171, 3175, 3186, 3195, 3206
Zero-point energy: 6.383 eV
Entropy at 298.15 K (vibrations below 60 cm^-1 counted as 60): 492.5 J/(mol K)
Rotational constants (GHz): 0.800, 0.468, 0.415

CS[C@@H](Cl)CCF, C4H8ClFS:

Harmonic vibrations (cm^-1): 59, 74, 124, 170, 176, 223, 304, 323, 401, 500, 626, 741, 803, 867, 924, 982, 987, 1070, 1105, 1120, 1215, 1234, 1274, 1324, 1358, 1396, 1427, 1468, 1474, 1492, 1522, 3051, 3052, 3075, 3102, 3115, 3134, 3144, 3156
Zero-point energy: 3.198 eV
Entropy at 298.15 K (vibrations below 60 cm^-1 counted as 60): 395.2 J/(mol K)
Rotational constants (GHz): 2.591, 1.044, 0.878

CS[C@@H](Cl)CCNC(C)=O, C6H12ClNOS:

Harmonic vibrations (cm^-1): 29, 37, 52, 67, 85, 143, 158, 174, 197, 269, 307, 320, 394, 413, 419, 515, 612, 630, 657, 740, 782, 853, 914, 931, 981, 987, 1012, 1060, 1074, 1110, 1147, 1207, 1231, 1277, 1299, 1332, 1357, 1388, 1405, 1413, 1474, 1478, 1480, 1482, 1492, 1494, 1553, 1744, 3048, 3053, 3057, 3078, 3098, 3111, 3138, 3140, 3142, 3148, 3153, 3664
Zero-point energy: 4.898 eV
Entropy at 298.15 K (vibrations below 60 cm^-1 counted as 60): 480.0 J/(mol K)
Rotational constants (GHz): 1.495, 0.490, 0.456